Calculated conformers of C=CC(C(=O)O)C(=O)O (isolated molecules, atoms numbered as in the SMILES, hydrogens last, from a machine-learned potential, ±0.4 kJ/mol)

{"conformer": "1", "shape": "C1-C2-C3-C4 -9°; C2-C3-C4-O5 90°; C3-C4-O6-H14 178°; C2-C3-C7-O8 81°; C3-C7-O9-H15 -7°; hydrogen bond O9-H···O5 1.79 Å", "delta_e_kj_per_mol": 0.00}
{"conformer": "2", "shape": "C1-C2-C3-C4 -105°; C2-C3-C4-O5 -88°; C3-C4-O6-H14 -177°; C2-C3-C7-O8 9°; C3-C7-O9-H15 -177°", "delta_e_kj_per_mol": 0.19}
{"conformer": "3", "shape": "C1-C2-C3-C4 121°; C2-C3-C4-O5 80°; C3-C4-O6-H14 177°; C2-C3-C7-O8 92°; C3-C7-O9-H15 -11°; hydrogen bond O9-H···O5 1.81 Å", "delta_e_kj_per_mol": 0.22}
{"conformer": "4", "shape": "C1-C2-C3-C4 121°; C2-C3-C4-O5 -96°; C3-C4-O6-H14 -177°; C2-C3-C7-O8 -84°; C3-C7-O9-H15 10°; hydrogen bond O9-H···O5 1.78 Å", "delta_e_kj_per_mol": 1.10}
{"conformer": "5", "shape": "C1-C2-C3-C4 122°; C2-C3-C4-O5 0°; C3-C4-O6-H14 179°; C2-C3-C7-O8 82°; C3-C7-O9-H15 178°", "delta_e_kj_per_mol": 4.41}